Geometry and vibrations (calculated, isolated molecules, Å, at the energy minimum)

COC(=O)[C@H](F)Cc1ccc(C(F)(F)F)cc1, C11H10F4O2:

27
COC(=O)[C@H](F)Cc1ccc(C(F)(F)F)cc1
C 1.07 -2.64 1.72
O 1.06 -2.34 0.32
C -0.12 -2.50 -0.26
O -1.12 -2.89 0.29
C -0.13 -2.10 -1.73
F 1.13 -1.78 -2.17
C -1.06 -0.91 -1.93
C -0.69 0.26 -1.07
C -1.32 0.46 0.16
C -0.94 1.51 0.98
C 0.08 2.37 0.59
C 0.52 3.47 1.50
F -0.51 3.98 2.20
F 1.10 4.47 0.84
F 1.41 3.03 2.41
C 0.72 2.18 -0.63
C 0.33 1.13 -1.46
H 0.42 -1.95 2.25
H 2.10 -2.51 2.04
H 0.74 -3.66 1.90
H -0.48 -2.96 -2.30
H -1.02 -0.65 -2.99
H -2.08 -1.25 -1.70
H -2.11 -0.21 0.47
H -1.44 1.67 1.93
H 1.50 2.85 -0.94
H 0.83 0.98 -2.40

Vibrational wavenumbers, cm⁻¹: 7, 22, 37, 55, 66, 110, 137, 154, 176, 202, 226, 267, 311, 335, 356, 388, 412, 420, 474, 508, 550, 584, 597, 624, 644, 646, 749, 754, 809, 824, 857, 861, 891, 941, 980, 993, 994, 1039, 1063, 1091, 1109, 1133, 1176, 1185, 1205, 1209, 1216, 1228, 1234, 1293, 1335, 1338, 1352, 1359, 1375, 1396, 1452, 1478, 1483, 1498, 1505, 1561, 1629, 1670, 1789, 3067, 3068, 3086, 3124, 3153, 3187, 3189, 3194, 3208, 3215
Zero-point energy: 124.2 kcal/mol
Entropy at 298.15 K (vibrations below 60 cm^-1 counted as 60): 534.1 J/(mol K)
Rotational constants (GHz): 0.866, 0.248, 0.229

COC(=O)[C@H](F)Cc1ccccc1, C10H11FO2:

24
COC(=O)[C@H](F)Cc1ccccc1
C -1.12 2.87 0.38
O -1.37 1.70 -0.41
C -0.46 1.45 -1.34
O 0.50 2.15 -1.56
C -0.69 0.16 -2.09
F -1.92 -0.39 -1.79
C 0.42 -0.84 -1.77
C 0.54 -1.10 -0.29
C -0.31 -2.01 0.34
C -0.23 -2.22 1.71
C 0.70 -1.51 2.47
C 1.55 -0.60 1.85
C 1.46 -0.40 0.48
H -1.96 2.95 1.06
H -0.19 2.74 0.93
H -1.04 3.74 -0.26
H -0.68 0.40 -3.16
H 1.35 -0.43 -2.15
H 0.20 -1.76 -2.31
H -1.04 -2.56 -0.24
H -0.89 -2.93 2.19
H 0.77 -1.67 3.54
H 2.27 -0.05 2.43
H 2.12 0.32 -0.00

Vibrational wavenumbers, cm⁻¹: 29, 40, 68, 94, 135, 158, 199, 220, 263, 336, 367, 412, 434, 496, 510, 599, 628, 644, 712, 759, 777, 836, 861, 882, 922, 950, 989, 992, 1007, 1020, 1051, 1062, 1099, 1118, 1173, 1185, 1202, 1215, 1228, 1233, 1293, 1332, 1338, 1365, 1377, 1396, 1476, 1482, 1490, 1497, 1505, 1534, 1633, 1655, 1789, 3063, 3067, 3086, 3119, 3151, 3174, 3181, 3186, 3189, 3197, 3208
Zero-point energy: 121.1 kcal/mol
Entropy at 298.15 K (vibrations below 60 cm^-1 counted as 60): 459.0 J/(mol K)
Rotational constants (GHz): 1.173, 0.633, 0.543